## Vibrations, calculated (isolated molecules, harmonic)

### C#CC/C=C/[C@@H](C=O)Cc1ccccc1, C14H14O

Frequencies (harmonic, cm-1): 23, 27, 35, 51, 69, 92, 113, 188, 204, 240, 265, 322, 332, 361, 398, 411, 422, 497, 550, 594, 629, 645, 655, 672, 711, 763, 779, 821, 858, 870, 901, 931, 954, 966, 987, 998, 1005, 1019, 1041, 1049, 1050, 1095, 1109, 1132, 1172, 1189, 1200, 1233, 1239, 1243, 1292, 1331, 1336, 1347, 1352, 1366, 1382, 1420, 1472, 1489, 1494, 1534, 1633, 1654, 1727, 1781, 2178, 2901, 3034, 3034, 3065, 3075, 3089, 3138, 3156, 3168, 3172, 3186, 3195, 3207, 3462
Zero-point energy: 621 kJ/mol
Entropy at 298.15 K (vibrations below 60 cm^-1 counted as 60): 517.3 J/(mol K)
Rotational constants (GHz): 0.626, 0.454, 0.302

### CC(=O)O[C@@H](O)CC(=O)Cc1ccc(Cl)cc1, C12H13ClO4

Frequencies (harmonic, cm-1): 22, 32, 45, 62, 65, 79, 91, 121, 138, 173, 212, 232, 301, 337, 338, 378, 381, 410, 416, 460, 500, 539, 565, 581, 596, 626, 642, 678, 703, 731, 819, 830, 842, 849, 891, 944, 962, 967, 984, 1016, 1036, 1044, 1056, 1074, 1100, 1119, 1128, 1151, 1198, 1202, 1219, 1240, 1283, 1294, 1301, 1314, 1339, 1378, 1400, 1424, 1439, 1463, 1472, 1477, 1482, 1483, 1530, 1622, 1645, 1771, 1782, 3060, 3064, 3068, 3093, 3127, 3130, 3138, 3178, 3182, 3183, 3208, 3213, 3779
Zero-point energy: 613 kJ/mol
Entropy at 298.15 K (vibrations below 60 cm^-1 counted as 60): 556.2 J/(mol K)
Rotational constants (GHz): 0.576, 0.311, 0.237

### CC(C)(C)N1CC[C@@H]2O[C@@H](CNc3nc[nH]n3)C[C@@H]2C1, C14H25N5O

Frequencies (harmonic, cm-1): 22, 29, 42, 54, 63, 78, 137, 173, 186, 212, 225, 252, 264, 269, 282, 300, 329, 336, 364, 380, 390, 406, 458, 472, 473, 476, 496, 537, 586, 608, 631, 659, 692, 719, 757, 771, 777, 816, 826, 852, 865, 906, 909, 927, 928, 942, 957, 977, 988, 990, 1000, 1025, 1042, 1043, 1051, 1066, 1084, 1090, 1106, 1114, 1140, 1156, 1157, 1178, 1190, 1203, 1233, 1245, 1256, 1259, 1266, 1290, 1300, 1305, 1311, 1332, 1349, 1354, 1363, 1369, 1373, 1377, 1396, 1397, 1404, 1406, 1410, 1420, 1430, 1468, 1484, 1486, 1486, 1491, 1494, 1496, 1503, 1510, 1512, 1514, 1517, 1534, 1539, 1630, 2918, 2922, 3015, 3033, 3037, 3042, 3045, 3048, 3059, 3064, 3070, 3099, 3106, 3108, 3113, 3114, 3118, 3121, 3122, 3127, 3128, 3136, 3268, 3598, 3691
Zero-point energy: 1047 kJ/mol
Entropy at 298.15 K (vibrations below 60 cm^-1 counted as 60): 584.1 J/(mol K)
Rotational constants (GHz): 0.603, 0.195, 0.166